Computed geometry and vibrations of O=CCC(=O)/N=C\Br, C4H4BrNO2 (gas phase, Å, at the energy minimum)

Frequencies (harmonic, cm-1): 24, 50, 71, 109, 195, 284, 388, 455, 485, 577, 648, 692, 803, 876, 892, 1037, 1073, 1118, 1215, 1306, 1350, 1426, 1434, 1707, 1784, 1792, 2988, 3045, 3107, 3195
Zero-point energy: 2.116 eV
Entropy at 298.15 K (vibrations below 60 cm^-1 counted as 60): 401.8 J/(mol K)
Rotational constants (GHz): 2.440, 0.722, 0.627

12
O=CCC(=O)/N=C\Br C4H4BrNO2
N -0.57 -0.93 -1.29
Br 1.52 0.52 -2.50
C 0.06 -0.76 -0.03
H -0.27 1.35 0.17
C -0.45 0.43 0.74
O 0.63 1.58 2.54
H 0.23 -0.39 2.69
C -0.09 -0.48 -2.35
C 0.19 0.54 2.10
H -0.57 -0.63 -3.31
H -1.53 0.32 0.86
O 0.86 -1.55 0.38